**Dissociation curves of BCC(=C)C and benzene, c1ccccc1, C···C (calculated, isolated molecules, molecules kept rigid in the shapes that they have in contact, zero with the same shapes far apart, ±0.4 kJ/mol)**

distance (Å): interaction energy (kJ/mol)
3.10: -7.7
3.30: -13.5
3.50: -14.8
3.70: -14.0
3.90: -12.4
4.20: -9.6
4.50: -7.1
5.00: -4.2
5.50: -2.4
6.50: -0.9
7.50: -0.4
9.50: 0.0